# Conformers of CN(C)c1ncc(Cc2ccccc2)cn1, computed (gas phase, atoms numbered as in the SMILES, hydrogens last, ±0.4 kJ/mol)

conformer: shape | ΔE (kJ/mol)
1: C1-N2-C4-N5 -166°; C6-C7-C8-C9 121°; C7-C8-C9-C10 117° | 0.00
2: C1-N2-C4-N5 -13°; C6-C7-C8-C9 122°; C7-C8-C9-C10 -46° | 0.08
3: C1-N2-C4-N5 -13°; C6-C7-C8-C9 -118°; C7-C8-C9-C10 -115° | 0.18
4: C1-N2-C4-N5 167°; C6-C7-C8-C9 40°; C7-C8-C9-C10 67° | 0.51
5: C1-N2-C4-N5 13°; C6-C7-C8-C9 -72°; C7-C8-C9-C10 -72° | 0.56